Computed electron affinities of radicals (isolated molecules, 298.15 K, ±0.03 eV)

radical                                     anion                                        electron affinity (eV)
[CH2]C(=O)NCOC(=O)c1cccc(O)c1               [CH2-]C(=O)NCOC(=O)c1cccc(O)c1               2.038
CC(=O)[N]COC(=O)c1cccc(O)c1                 CC(=O)[N-]COC(=O)c1cccc(O)c1                 3.196
CC(=O)NCOC(=O)c1cccc([O])c1                 CC(=O)NCOC(=O)c1cccc([O-])c1                 2.715
[CH2]C(=O)NN1CCC(O)C1                       [CH2-]C(=O)NN1CCC(O)C1                       2.282
CC(=O)[N]N1CCC(O)C1                         CC(=O)[N-]N1CCC(O)C1                         1.931
CC(=O)NN1CCC([O])C1                         CC(=O)NN1CCC([O-])C1                         2.688
O=C(O)[C](NC1CC1)C(F)F                      O=C(O)[C-](NC1CC1)C(F)F                      1.973
CCOC1(C(F)F)CC(B([O])O)CC1C(F)(F)F          CCOC1(C(F)F)CC(B([O-])O)CC1C(F)(F)F          3.550
[CH2]C(=O)NCC(N)CC(C)(C)C                   [CH2-]C(=O)NCC(N)CC(C)(C)C                   1.769
CC(=O)[N]CC(N)CC(C)(C)C                     CC(=O)[N-]CC(N)CC(C)(C)C                     2.864
CC(=O)NCC([NH])CC(C)(C)C                    CC(=O)NCC([NH-])CC(C)(C)C                    1.648
[C]#Cc1nnc(NC(=O)Nc2nnsn2)c2cccc(B(O)O)c12  [C-]#Cc1nnc(NC(=O)Nc2nnsn2)c2cccc(B(O)O)c12  4.226
C#Cc1nnc([N]C(=O)Nc2nnsn2)c2cccc(B(O)O)c12  C#Cc1nnc([N-]C(=O)Nc2nnsn2)c2cccc(B(O)O)c12  3.835
C#Cc1nnc(NC(=O)[N]c2nnsn2)c2cccc(B(O)O)c12  C#Cc1nnc(NC(=O)[N-]c2nnsn2)c2cccc(B(O)O)c12  3.829
C#Cc1nnc(NC(=O)Nc2nnsn2)c2cccc(B([O])O)c12  C#Cc1nnc(NC(=O)Nc2nnsn2)c2cccc(B([O-])O)c12  3.738